**Computed acidities of C#CC(C=O)C=CO (gas phase, 298.15 K, ±0.5 kcal/mol)**

ion formed: atom; deprotonation enthalpy (kcal/mol)
C#C[C-](C=O)C=CO: C; 325.3
C#CC(C=O)C=C[O-]: O; 340.3
[C-]#CC(C=O)C=CO: C; 357.3